Computed isomers (isolated molecules, 298.15 K)

C15H13N (±1.1 kJ/mol):

isomer: relative enthalpy (kJ/mol)
C=C/C(=N/c1ccccc1)c1ccccc1: 3
C=C/C(=N\c1ccccc1)c1ccccc1: 0

C10H9F (±2 kJ/mol):

Cc1ccc(C#CCF)cc1: 61
FCC#CCc1ccccc1: 82
C=CC(=C)c1ccc(F)cc1: 0
FC#CCCc1ccccc1: 141
CCC#Cc1ccc(F)cc1: 44
C=C=CCc1ccc(F)cc1: 62

C10H15NO2 (±1 kJ/mol):

CC(=O)NCC(=O)/C=C\C1CCC1: 9
CC(=O)NCC(=O)/C=C/C1CCC1: 0

C16H18O (±1.1 kJ/mol):

Cc1ccc([C@H]2CC[C@@H](c3ccco3)C2)cc1: 0
Cc1ccc([C@H]2CC[C@H](c3ccco3)C2)cc1: 1